## Reaction enthalpies from bond strengths, calculated (gas phase, 298.15 K, bond dissociation enthalpies in kcal/mol, ±0.5 kcal/mol)

NCCCCF + OO (hydrogen peroxide) -> OCCCF + NCO; broken C-C in NCCCCF 82.0, O-O in OO (hydrogen peroxide) 50.1; formed C-O in OCCCF 94.8, C-O in NCO 92.4; ΔH 132.1 - 187.2 = -55.1 kcal/mol